# Calculated reaction energies (isolated molecules, 298.15 K, from a machine-learned potential, ±0.7 kcal/mol)

reaction,heat of reaction (kcal/mol)
NC(=O)COC(=O)CC(N)=O + O ⇌ N + NC(=O)CC(=O)OCC(=O)O,3.5
NC(=O)COC(=O)CC1CC1 + O ⇌ N + O=C(O)COC(=O)CC1CC1,2.2